Conformers, computed (isolated molecules, atoms numbered as in the SMILES, hydrogens last, from a machine-learned potential, ±0.4 kJ/mol):

C#C[C@H]1CO[C@H](C(C)(C)C)[C@@H]1NN:

conformer: shape, ΔE (kJ/mol)
1: O5-C6-C7-C8 -172°; C6-C11-N12-N13 -178°; C11-N12-N13-H30 -87°, 0.0
2: O5-C6-C7-C8 69°; C6-C11-N12-N13 -65°; C11-N12-N13-H30 80°, 4.7
3: O5-C6-C7-C8 171°; C6-C11-N12-N13 85°; C11-N12-N13-H30 33°, 5.5
4: O5-C6-C7-C8 -52°; C6-C11-N12-N13 -72°; C11-N12-N13-H30 77°, 5.9
5: O5-C6-C7-C8 54°; C6-C11-N12-N13 169°; C11-N12-N13-H30 85°, 8.8

C#C[C@H]1CO[C@@H](C(C)(C)C)[C@H]1NN:

1: O5-C6-C7-C8 178°; C6-C11-N12-N13 -169°; C11-N12-N13-H30 -88°, 0.0
2: O5-C6-C7-C8 173°; C6-C11-N12-N13 -162°; C11-N12-N13-H30 -86°, 2.5
3: O5-C6-C7-C8 170°; C6-C11-N12-N13 -168°; C11-N12-N13-H30 79°, 3.1
4: O5-C6-C7-C8 -68°; C6-C11-N12-N13 57°; C11-N12-N13-H30 -30°; hydrogen bond N13-H···O5 2.29 Å, 5.9
5: O5-C6-C7-C8 174°; C6-C11-N12-N13 69°; C11-N12-N13-H30 -172°; hydrogen bond N13-H···O5 2.26 Å, 11.8

C#C[C@H]1CO[C@@H](C(C)(C)C)[C@@H]1NN:

1: O5-C6-C7-C8 57°; C6-C11-N12-N13 -180°; C11-N12-N13-H30 -88°, 0.0
2: O5-C6-C7-C8 -180°; C6-C11-N12-N13 -58°; C11-N12-N13-H30 -151°, 3.6
3: O5-C6-C7-C8 57°; C6-C11-N12-N13 171°; C11-N12-N13-H30 79°, 4.4
4: O5-C6-C7-C8 61°; C6-C11-N12-N13 66°; C11-N12-N13-H30 -159°, 5.2
5: O5-C6-C7-C8 -61°; C6-C11-N12-N13 80°; C11-N12-N13-H30 -84°, 8.4

N#Cc1ccnc(C(=O)O)c1B(O)O:

1: N6-C7-C8-O9 -180°; C7-C8-O10-H17 0°; C7-C11-B12-O13 -95°; C11-B12-O13-H18 -179°; C11-B12-O14-H19 179°; hydrogen bond O10-H···N6 2.01 Å, 0.0
2: N6-C7-C8-O9 -180°; C7-C8-O10-H17 180°; C7-C11-B12-O13 -95°; C11-B12-O13-H18 -177°; C11-B12-O14-H19 177°, 14.6
3: N6-C7-C8-O9 9°; C7-C8-O10-H17 -179°; C7-C11-B12-O13 -99°; C11-B12-O13-H18 -173°; C11-B12-O14-H19 175°, 29.3

19
N#Cc1ccnc(C(=O)O)c1B(O)O conformer 1, 0.0 kJ/mol
N 3.665 0.631 0.556
C 2.543 0.413 0.733
C 1.149 0.139 0.958
C 0.691 -0.042 2.263
C -0.656 -0.307 2.463
N -1.526 -0.395 1.457
C -1.059 -0.216 0.220
C -2.070 -0.322 -0.882
O -1.762 -0.179 -2.037
O -3.310 -0.582 -0.481
C 0.263 0.055 -0.121
B 0.698 0.255 -1.635
O 1.175 -0.845 -2.273
O 0.718 1.535 -2.087
H 1.370 0.022 3.099
H -1.049 -0.454 3.459
H -3.275 -0.647 0.489
H 1.443 -0.709 -3.183
H 0.992 1.646 -2.998

19
N#Cc1ccnc(C(=O)O)c1B(O)O conformer 2, 14.6 kJ/mol
N 1.549 3.420 0.365
C 1.447 2.269 0.293
C 1.314 0.840 0.203
C 2.445 0.035 0.303
C 2.284 -1.342 0.215
N 1.101 -1.929 0.041
C 0.037 -1.131 -0.051
C -1.302 -1.763 -0.247
O -2.308 -1.100 -0.347
O -1.286 -3.093 -0.300
C 0.053 0.263 0.018
B -1.269 1.132 -0.104
O -1.566 1.606 -1.343
O -1.870 1.484 1.064
H 3.423 0.471 0.446
H 3.140 -1.999 0.289
H -2.203 -3.368 -0.427
H -2.343 2.164 -1.393
H -2.645 2.040 0.975

19
N#Cc1ccnc(C(=O)O)c1B(O)O conformer 3, 29.3 kJ/mol
N -1.571 -3.292 -0.347
C -0.873 -2.465 0.063
C -0.006 -1.428 0.556
C 0.885 -1.712 1.584
C 1.714 -0.690 2.029
N 1.695 0.536 1.518
C 0.830 0.787 0.533
C 0.883 2.195 0.018
O 1.705 3.015 0.307
O -0.134 2.442 -0.841
C -0.062 -0.145 -0.008
B -1.090 0.134 -1.182
O -2.373 0.383 -0.815
O -0.637 -0.052 -2.450
H 0.931 -2.699 2.022
H 2.422 -0.866 2.827
H -0.021 3.352 -1.142
H -3.004 0.453 -1.533
H -1.293 0.051 -3.140

CO[P@](C)(=O)OCCC(C)=O:

1: C1-O2-P3-C4 171°; O2-P3-O6-C7 178°; P3-O6-C7-C8 -51°; O6-C7-C8-C9 85°; C7-C8-C9-C10 -159°, 0.0
2: C1-O2-P3-C4 92°; O2-P3-O6-C7 -178°; P3-O6-C7-C8 -57°; O6-C7-C8-C9 86°; C7-C8-C9-C10 -156°, 6.5
3: C1-O2-P3-C4 94°; O2-P3-O6-C7 77°; P3-O6-C7-C8 142°; O6-C7-C8-C9 -60°; C7-C8-C9-C10 -50°, 7.8
4: C1-O2-P3-C4 89°; O2-P3-O6-C7 97°; P3-O6-C7-C8 -72°; O6-C7-C8-C9 -173°; C7-C8-C9-C10 -175°, 11.6
5: C1-O2-P3-C4 100°; O2-P3-O6-C7 75°; P3-O6-C7-C8 171°; O6-C7-C8-C9 179°; C7-C8-C9-C10 179°, 11.7

N[C@H](CO)Cc1ccncc1:

1: H12-N1-C2-C3 169°; N1-C2-C3-O4 -59°; C2-C3-O4-H17 44°; N1-C2-C5-C6 179°; C2-C5-C6-C7 84°; hydrogen bond O4-H···N1 2.28 Å, 0.0
2: H12-N1-C2-C3 -167°; N1-C2-C3-O4 56°; C2-C3-O4-H17 -41°; N1-C2-C5-C6 -61°; C2-C5-C6-C7 -71°; hydrogen bond O4-H···N1 2.22 Å, 0.3
3: H12-N1-C2-C3 76°; N1-C2-C3-O4 55°; C2-C3-O4-H17 -41°; N1-C2-C5-C6 -176°; C2-C5-C6-C7 71°; hydrogen bond O4-H···N1 2.20 Å, 3.5
4: H12-N1-C2-C3 79°; N1-C2-C3-O4 -55°; C2-C3-O4-H17 76°; N1-C2-C5-C6 -58°; C2-C5-C6-C7 -73°, 7.3
5: H12-N1-C2-C3 -67°; N1-C2-C3-O4 175°; C2-C3-O4-H17 177°; N1-C2-C5-C6 -67°; C2-C5-C6-C7 -77°, 7.7